## Conformers (computed, gas phase, atoms numbered as in the SMILES, hydrogens last, machine-learned potential, ±0.1 kcal/mol)

### O=C(O)C/C=C\COO

conformer: shape | energy above the lowest (kcal/mol)
- 1: O1-C2-O3-H10 2°; O1-C2-C4-C5 21°; C2-C4-C5-C6 -96°; C5-C6-C7-O8 46°; C6-C7-O8-O9 67°; hydrogen bond O9-H···O1 1.90 Å | 0.00
- 2: O1-C2-O3-H10 2°; O1-C2-C4-C5 24°; C2-C4-C5-C6 -108°; C5-C6-C7-O8 94°; C6-C7-O8-O9 -75°; hydrogen bond O9-H···O1 2.16 Å | 1.18
- 3: O1-C2-O3-H10 -1°; O1-C2-C4-C5 -137°; C2-C4-C5-C6 -121°; C5-C6-C7-O8 96°; C6-C7-O8-O9 -75° | 2.80
- 4: O1-C2-O3-H10 0°; O1-C2-C4-C5 6°; C2-C4-C5-C6 128°; C5-C6-C7-O8 105°; C6-C7-O8-O9 -71° | 3.45
- 5: O1-C2-O3-H10 -1°; O1-C2-C4-C5 -31°; C2-C4-C5-C6 79°; C5-C6-C7-O8 112°; C6-C7-O8-O9 -71° | 3.66

### COCc1ccc(Cc2ccccc2)o1

- 1: C1-O2-C3-C4 65°; O2-C3-C4-C5 -110°; C6-C7-C8-C9 -1°; C7-C8-C9-C10 -90° | 0.00
- 2: C1-O2-C3-C4 66°; O2-C3-C4-C5 89°; C6-C7-C8-C9 -116°; C7-C8-C9-C10 70° | 0.35
- 3: C1-O2-C3-C4 63°; O2-C3-C4-C5 -119°; C6-C7-C8-C9 100°; C7-C8-C9-C10 63° | 0.35
- 4: C1-O2-C3-C4 63°; O2-C3-C4-C5 80°; C6-C7-C8-C9 108°; C7-C8-C9-C10 102° | 0.90

### BrBCC1CC1

- 1: Br1-B2-C3-C4 0°; B2-C3-C4-C5 -157° | 0.00
- 2: Br1-B2-C3-C4 -178°; B2-C3-C4-C5 86° | 0.70
- 3: Br1-B2-C3-C4 115°; B2-C3-C4-C5 -81° | 0.74
- 4: Br1-B2-C3-C4 124°; B2-C3-C4-C5 150° | 0.94
- 5: Br1-B2-C3-C4 -179°; B2-C3-C4-C5 -36° | 0.98

### COC(=O)C/C=C/N(C)C

- 1: C1-O2-C3-O4 1°; O2-C3-C5-C6 -165°; C3-C5-C6-C7 132°; C6-C7-N8-C9 9° | 0.00
- 2: C1-O2-C3-O4 -1°; O2-C3-C5-C6 164°; C3-C5-C6-C7 -121°; C6-C7-N8-C9 144° | 0.05
- 3: C1-O2-C3-O4 1°; O2-C3-C5-C6 66°; C3-C5-C6-C7 114°; C6-C7-N8-C9 145° | 0.10
- 4: C1-O2-C3-O4 0°; O2-C3-C5-C6 132°; C3-C5-C6-C7 -126°; C6-C7-N8-C9 -144° | 0.17

### COC(=O)C/C=C\N(C)C

- 1: C1-O2-C3-O4 2°; O2-C3-C5-C6 78°; C3-C5-C6-C7 89°; C6-C7-N8-C9 152° | 0.00
- 2: C1-O2-C3-O4 -1°; O2-C3-C5-C6 157°; C3-C5-C6-C7 107°; C6-C7-N8-C9 -82° | 0.69
- 3: C1-O2-C3-O4 2°; O2-C3-C5-C6 85°; C3-C5-C6-C7 91°; C6-C7-N8-C9 -5° | 0.83
- 4: C1-O2-C3-O4 6°; O2-C3-C5-C6 58°; C3-C5-C6-C7 34°; C6-C7-N8-C9 -161° | 1.12